Electron affinities of radicals (computed, isolated molecules, 298.15 K, ±0.02 eV):

| radical | anion | electron affinity (eV) |
| --- | --- | --- |
| C1=Cc2nnccc2[N]1 | c1cc2[n-]ccc2nn1 | 3.108 |
| [CH2]C(=O)Oc1ccc2cc(C(C)C)oc2c1 | [CH2-]C(=O)Oc1ccc2cc(C(C)C)oc2c1 | 2.182 |
| CC(C)C1CCN([S])C(=O)C1 | CC(C)C1CCN([S-])C(=O)C1 | 2.015 |
| [CH2]S(=O)(=O)c1cc2ccc(CN)cc2o1 | [CH2-]S(=O)(=O)c1cc2ccc(CN)cc2o1 | 2.674 |
| CS(=O)(=O)c1cc2ccc(C[NH])cc2o1 | CS(=O)(=O)c1cc2ccc(C[NH-])cc2o1 | 1.428 |
| [CH2]S(=O)(=O)C1CC(CO)C(=O)O1 | [CH2-]S(=O)(=O)C1CC(CO)C(=O)O1 | 2.848 |
| CS(=O)(=O)[C]1CC(CO)C(=O)O1 | CS(=O)(=O)[C-]1CC(CO)C(=O)O1 | 2.438 |
| CS(=O)(=O)C1C[C](CO)C(=O)O1 | CS(=O)(=O)C1C[C-](CO)C(=O)O1 | 2.461 |
| CS(=O)(=O)C1CC(C[O])C(=O)O1 | CS(=O)(=O)C1CC(C[O-])C(=O)O1 | 2.749 |
| C=Cc1cccc(S(=O)(=O)[N]CC(=O)OC)c1 | C=Cc1cccc(S(=O)(=O)[N-]CC(=O)OC)c1 | 3.474 |
| C=Cc1cccc(S(=O)(=O)N[CH]C(=O)OC)c1 | C=Cc1cccc(S(=O)(=O)N[CH-]C(=O)OC)c1 | 2.118 |
| CN=C([CH]S(C)(=O)=O)OC | CN=C([CH-]S(C)(=O)=O)OC | 2.774 |
| [CH2]S(=O)(=O)CC(=NC)OC | [CH2-]S(=O)(=O)CC(=NC)OC | 2.438 |
| C=Cc1cc(COC2CC3[N]CCCC32C)ccc1C | C=Cc1cc(COC2CC3[N-]CCCC32C)ccc1C | 0.966 |
| CC(C)(C)C([O])C=CC(=O)[Si](C)(C)C | CC(C)(C)C([O-])C=CC(=O)[Si](C)(C)C | 2.719 |